Computed isomers of C14H26N4O4S (isolated molecules, 298.15 K, from a machine-learned potential, ±0.014 eV)

isomer                                               ΔH relative to the lowest isomer listed (eV)
COC[C@@H]1OC[C@@](NC(C)=O)(C(=O)NC2NCCN2)C[C@H]1SC   0.111
COC[C@@H]1OC[C@](NC(C)=O)(C(=O)NC2NCCN2)C[C@H]1SC    0.078
COC[C@@H]1OC[C@](NC(C)=O)(C(=O)NC2NCCN2)C[C@@H]1SC   0.053
COC[C@@H]1OC[C@@](NC(C)=O)(C(=O)NC2NCCN2)C[C@@H]1SC  0.000